Effects of one substituent, computed (isolated molecules, 298.15 K, ±0.6 kcal/mol)

Bond dissociation enthalpy

substituent: molecule | product | bond dissociation enthalpy (kcal/mol)
- benzyl: Sc1cc(Cc2ccccc2)on1 | Sc1[c]c(Cc2ccccc2)on1 + [H] | 122.2
- formyl: O=Cc1cc(S)no1 | O=Cc1[c]c(S)no1 + [H] | 122.9
- methylsulfonyl: CS(=O)(=O)c1cc(S)no1 | CS(=O)(=O)c1[c]c(S)no1 + [H] | 123.1
- propynyl: CC#Cc1cc(S)no1 | CC#Cc1[c]c(S)no1 + [H] | 122.2
- dimethylamino: CN(C)c1cc(S)no1 | CN(C)c1[c]c(S)no1 + [H] | 121.8
- trifluoromethyl: FC(F)(F)c1cc(S)no1 | FC(F)(F)c1[c]c(S)no1 + [H] | 123.0
- methylthio: CSc1cc(S)no1 | CSc1[c]c(S)no1 + [H] | 122.0
- dimethylphosphino: CP(C)c1cc(S)no1 | CP(C)c1[c]c(S)no1 + [H] | 121.7
- 4-aminophenyl: Nc1ccc(-c2cc(S)no2)cc1 | Nc1ccc(-c2[c]c(S)no2)cc1 + [H] | 121.4
- H: Sc1ccon1 | Sc1[c]con1 + [H] | 122.0
- vinyl: C=Cc1cc(S)no1 | C=Cc1[c]c(S)no1 + [H] | 121.8
- carboxy: O=C(O)c1cc(S)no1 | O=C(O)c1[c]c(S)no1 + [H] | 122.9
- fluoro: Fc1cc(S)no1 | Fc1[c]c(S)no1 + [H] | 123.5

- dimethylamino: CN(C)Cc1cccc(Br)c1 | CN(C)Cc1[c]ccc(Br)c1 + [H] | 114.0
- methoxymethyl: COCCc1cccc(Br)c1 | COCCc1[c]ccc(Br)c1 + [H] | 113.1
- H: Cc1cccc(Br)c1 | Cc1[c]ccc(Br)c1 + [H] | 113.1
- 2-hydroxyethyl: OCCCc1cccc(Br)c1 | OCCCc1[c]ccc(Br)c1 + [H] | 113.1
- hydroxy: OCc1cccc(Br)c1 | OCc1[c]ccc(Br)c1 + [H] | 113.3
- acetyl: CC(=O)Cc1cccc(Br)c1 | CC(=O)Cc1[c]ccc(Br)c1 + [H] | 113.5
- 4-(trifluoromethyl)phenyl: FC(F)(F)c1ccc(Cc2cccc(Br)c2)cc1 | FC(F)(F)c1ccc(Cc2[c]ccc(Br)c2)cc1 + [H] | 113.5
- carboxymethyl: O=C(O)CCc1cccc(Br)c1 | O=C(O)CCc1[c]ccc(Br)c1 + [H] | 113.1
- propargyl: C#CCCc1cccc(Br)c1 | C#CCCc1[c]ccc(Br)c1 + [H] | 113.1
- chloromethyl: ClCCc1cccc(Br)c1 | ClCCc1[c]ccc(Br)c1 + [H] | 113.4
- aminomethyl: NCCc1cccc(Br)c1 | NCCc1[c]ccc(Br)c1 + [H] | 113.5
- ethyl: CCCc1cccc(Br)c1 | CCCc1[c]ccc(Br)c1 + [H] | 113.2

Deprotonation enthalpy

substituent: molecule | product | deprotonation enthalpy (kcal/mol)
- phenyl: O=C(OCc1ccccc1)C(O)CO | O=C(OCc1ccccc1)[C-](O)CO | 361.4
- isopropyl: CC(C)COC(=O)C(O)CO | CC(C)COC(=O)[C-](O)CO | 363.6
- dimethylamino: CN(C)COC(=O)C(O)CO | CN(C)COC(=O)[C-](O)CO | 364.4
- ethyl: CCCOC(=O)C(O)CO | CCCOC(=O)[C-](O)CO | 365.6
- mercapto: O=C(OCS)C(O)CO | O=C(OCS)[C-](O)CO | 355.8
- bromo: O=C(OCBr)C(O)CO | O=C(OCBr)[C-](O)CO | 352.4
- carbamoyl: NC(=O)COC(=O)C(O)CO | NC(=O)COC(=O)[C-](O)CO | 355.3
- nitro: O=C(OC[N+](=O)[O-])C(O)CO | O=C(OC[N+](=O)[O-])[C-](O)CO | 349.8
- H: COC(=O)C(O)CO | COC(=O)[C-](O)CO | 365.7
- aminomethyl: NCCOC(=O)C(O)CO | NCCOC(=O)[C-](O)CO | 360.8
- methylthio: CSCOC(=O)C(O)CO | CSCOC(=O)[C-](O)CO | 358.3
- acetoxy: CC(=O)OCOC(=O)C(O)CO | CC(=O)OCOC(=O)[C-](O)CO | 356.9
- hydroxymethyl: O=C(OCCO)C(O)CO | O=C(OCCO)[C-](O)CO | 353.9
- amino: NCOC(=O)C(O)CO | NCOC(=O)[C-](O)CO | 364.3
- fluoro: O=C(OCF)C(O)CO | O=C(OCF)[C-](O)CO | 356.0
- methylsulfonyl: CS(=O)(=O)COC(=O)C(O)CO | CS(=O)(=O)COC(=O)[C-](O)CO | 348.6
- formyl: O=CCOC(=O)C(O)CO | O=CCOC(=O)[C-](O)CO | 355.9
- chloro: O=C(OCCl)C(O)CO | O=C(OCCl)[C-](O)CO | 353.7
- methoxy: COCOC(=O)C(O)CO | COCOC(=O)[C-](O)CO | 359.9
- methoxycarbonyl: COC(=O)COC(=O)C(O)CO | COC(=O)COC(=O)[C-](O)CO | 360.2
- vinyl: C=CCOC(=O)C(O)CO | C=CCOC(=O)[C-](O)CO | 363.2
- acetamido: CC(=O)NCOC(=O)C(O)CO | CC(=O)NCOC(=O)[C-](O)CO | 355.3
- methyl: CCOC(=O)C(O)CO | CCOC(=O)[C-](O)CO | 365.7
- ethynyl: C#CCOC(=O)C(O)CO | C#CCOC(=O)[C-](O)CO | 360.7
- acetyl: CC(=O)COC(=O)C(O)CO | CC(=O)COC(=O)[C-](O)CO | 356.3
- benzyl: O=C(OCCc1ccccc1)C(O)CO | O=C(OCCc1ccccc1)[C-](O)CO | 361.6
- carboxy: O=C(O)COC(=O)C(O)CO | O=C(O)COC(=O)[C-](O)CO | 359.4
- trifluoromethyl: O=C(OCC(F)(F)F)C(O)CO | O=C(OCC(F)(F)F)[C-](O)CO | 355.3
- hydroxy: O=C(OCO)C(O)CO | O=C(OCO)[C-](O)CO | 355.4
- tert-butyl: CC(C)(C)COC(=O)C(O)CO | CC(C)(C)COC(=O)[C-](O)CO | 363.9
- cyclopropyl: O=C(OCC1CC1)C(O)CO | O=C(OCC1CC1)[C-](O)CO | 363.8
- cyano: N#CCOC(=O)C(O)CO | N#CCOC(=O)[C-](O)CO | 352.9